# Effects of one substituent (computed, isolated molecules, 298.15 K, ±0.6 kcal/mol)

## Bond dissociation enthalpy

{"substituent": "vinyl", "molecule": "C=Cc1cccc2ccc(N)cc12", "product": "C=Cc1cccc2[c]cc(N)cc12 + [H]", "bond_dissociation_enthalpy_kcal_per_mol": 113.0}
{"substituent": "methoxycarbonyl", "molecule": "COC(=O)c1cccc2ccc(N)cc12", "product": "COC(=O)c1cccc2[c]cc(N)cc12 + [H]", "bond_dissociation_enthalpy_kcal_per_mol": 113.1}
{"substituent": "carboxy", "molecule": "Nc1ccc2cccc(C(=O)O)c2c1", "product": "Nc1c[c]c2cccc(C(=O)O)c2c1 + [H]", "bond_dissociation_enthalpy_kcal_per_mol": 113.1}
{"substituent": "bromo", "molecule": "Nc1ccc2cccc(Br)c2c1", "product": "Nc1c[c]c2cccc(Br)c2c1 + [H]", "bond_dissociation_enthalpy_kcal_per_mol": 113.1}
{"substituent": "nitro", "molecule": "Nc1ccc2cccc([N+](=O)[O-])c2c1", "product": "Nc1c[c]c2cccc([N+](=O)[O-])c2c1 + [H]", "bond_dissociation_enthalpy_kcal_per_mol": 113.4}

## Deprotonation enthalpy

{"substituent": "acetoxy", "molecule": "COc1ccc(CC(=O)COC(C)=O)cc1", "product": "COc1ccc(CC(=O)[CH-]OC(C)=O)cc1", "deprotonation_enthalpy_kcal_per_mol": 356.3}
{"substituent": "hydroxy", "molecule": "COc1ccc(CC(=O)CO)cc1", "product": "COc1ccc(CC(=O)[CH-]O)cc1", "deprotonation_enthalpy_kcal_per_mol": 357.7}
{"substituent": "cyclopropyl", "molecule": "COc1ccc(CC(=O)CC2CC2)cc1", "product": "COc1ccc(CC(=O)[CH-]C2CC2)cc1", "deprotonation_enthalpy_kcal_per_mol": 360.9}
{"substituent": "methyl", "molecule": "CCC(=O)Cc1ccc(OC)cc1", "product": "C[CH-]C(=O)Cc1ccc(OC)cc1", "deprotonation_enthalpy_kcal_per_mol": 363.5}
{"substituent": "H", "molecule": "COc1ccc(CC(C)=O)cc1", "product": "[CH2-]C(=O)Cc1ccc(OC)cc1", "deprotonation_enthalpy_kcal_per_mol": 364.0}

{"substituent": "bromo", "molecule": "O=C(NCc1ccccc1)c1cccc(Br)c1", "product": "O=C([N-]Cc1ccccc1)c1cccc(Br)c1", "deprotonation_enthalpy_kcal_per_mol": 344.2}
{"substituent": "hydroxymethyl", "molecule": "O=C(NCc1ccccc1)c1cccc(CO)c1", "product": "O=C([N-]Cc1ccccc1)c1cccc(CO)c1", "deprotonation_enthalpy_kcal_per_mol": 346.4}
{"substituent": "vinyl", "molecule": "C=Cc1cccc(C(=O)NCc2ccccc2)c1", "product": "C=Cc1cccc(C(=O)[N-]Cc2ccccc2)c1", "deprotonation_enthalpy_kcal_per_mol": 347.6}
{"substituent": "hydroxy", "molecule": "O=C(NCc1ccccc1)c1cccc(O)c1", "product": "O=C([N-]Cc1ccccc1)c1cccc(O)c1", "deprotonation_enthalpy_kcal_per_mol": 347.7}
{"substituent": "aminomethyl", "molecule": "NCc1cccc(C(=O)NCc2ccccc2)c1", "product": "NCc1cccc(C(=O)[N-]Cc2ccccc2)c1", "deprotonation_enthalpy_kcal_per_mol": 347.7}